## Bond lengths and angles (computed, gas phase, atoms numbered as in the SMILES, hydrogens last)

### CC(=O)NC/C(O)=C/C(F)F

bond: length (Å)
C1-C2: 1.503
C2=O3: 1.229
C2-N4: 1.349
N4-C5: 1.457
C5-C6: 1.502
C6-O7: 1.349
C6=C8: 1.338
C8-C9: 1.479
C9-F10: 1.367
C9-F11: 1.366

angle: value (degrees)
C1-C2-O3: 121.7
C1-C2-N4: 116.9
O3-C2-N4: 121.4
C2-N4-C5: 121.7
N4-C5-C6: 113.4
C5-C6-O7: 116.1
C5-C6-C8: 122.1
O7-C6-C8: 121.7
C6-C8-C9: 122.6
C8-C9-F10: 110.2
C8-C9-F11: 110.5
F10-C9-F11: 105.8

### CC(=O)NC/C(O)=C\C(F)F

bond: length (Å)
C1-C2: 1.503
C2=O3: 1.230
C2-N4: 1.348
N4-C5: 1.455
C5-C6: 1.505
C6-O7: 1.345
C6=C8: 1.340
C8-C9: 1.482
C9-F10: 1.370
C9-F11: 1.377

angle: value (degrees)
C1-C2-O3: 121.6
C1-C2-N4: 116.8
O3-C2-N4: 121.5
C2-N4-C5: 121.5
N4-C5-C6: 112.5
C5-C6-O7: 115.6
C5-C6-C8: 124.2
O7-C6-C8: 120.1
C6-C8-C9: 123.4
C8-C9-F10: 112.8
C8-C9-F11: 112.0
F10-C9-F11: 104.8

### CC(=O)NC/C(O)=C/CF

bond: length (Å)
C1-C2: 1.503
C2=O3: 1.229
C2-N4: 1.349
N4-C5: 1.458
C5-C6: 1.501
C6-O7: 1.352
C6=C8: 1.338
C8-C9: 1.484
C9-F10: 1.399

angle: value (degrees)
C1-C2-O3: 121.7
C1-C2-N4: 116.8
O3-C2-N4: 121.5
C2-N4-C5: 121.8
N4-C5-C6: 113.6
C5-C6-O7: 116.0
C5-C6-C8: 122.2
O7-C6-C8: 121.8
C6-C8-C9: 123.5
C8-C9-F10: 109.7

### CC(=O)NC/C(O)=C\CF

bond: length (Å)
C1-C2: 1.503
C2=O3: 1.229
C2-N4: 1.349
N4-C5: 1.456
C5-C6: 1.503
C6-O7: 1.350
C6=C8: 1.340
C8-C9: 1.486
C9-F10: 1.411

angle: value (degrees)
C1-C2-O3: 121.6
C1-C2-N4: 116.8
O3-C2-N4: 121.6
C2-N4-C5: 120.8
N4-C5-C6: 112.3
C5-C6-O7: 115.7
C5-C6-C8: 123.4
O7-C6-C8: 120.9
C6-C8-C9: 122.2
C8-C9-F10: 111.2

### CC(=O)NC/C(O)=C\CO

bond: length (Å)
C1-C2: 1.504
C2=O3: 1.229
C2-N4: 1.348
N4-C5: 1.455
C5-C6: 1.503
C6-O7: 1.353
C6=C8: 1.340
C8-C9: 1.498
C9-O10: 1.436

angle: value (degrees)
C1-C2-O3: 121.6
C1-C2-N4: 116.7
O3-C2-N4: 121.7
C2-N4-C5: 121.1
N4-C5-C6: 113.0
C5-C6-O7: 115.8
C5-C6-C8: 123.1
O7-C6-C8: 121.1
C6-C8-C9: 122.4
C8-C9-O10: 113.0

### CC(=O)NC/C(O)=C/O

bond: length (Å)
C1-C2: 1.504
C2=O3: 1.229
C2-N4: 1.347
N4-C5: 1.463
C5-C6: 1.489
C6-O7: 1.369
C6=C8: 1.335
C8-O9: 1.361

angle: value (degrees)
C1-C2-O3: 121.4
C1-C2-N4: 116.9
O3-C2-N4: 121.8
C2-N4-C5: 121.8
N4-C5-C6: 114.3
C5-C6-O7: 118.4
C5-C6-C8: 123.6
O7-C6-C8: 118.0
C6-C8-O9: 122.7